**Geometry (calculated, gas phase, Å, at the energy minimum)**

19
C10H6N2O
C -0.020 -0.765 0.014
H 1.100 -2.162 -1.181
H -0.536 -2.807 0.524
C -1.901 -0.054 2.007
N 2.040 2.039 -2.134
N 2.467 -0.147 -2.602
C 1.557 -0.087 -1.641
C 0.897 -1.125 -0.956
C -0.736 -1.769 0.752
C -1.639 -1.431 1.707
O 2.747 1.154 -2.889
H -2.168 -2.200 2.249
C 0.358 1.651 -0.359
H -1.450 1.973 1.564
H 0.159 2.689 -0.137
C 1.290 1.282 -1.348
C -0.290 0.634 0.316
H -2.622 0.192 2.773
C -1.253 0.934 1.340
SMILES: c1ccc2cc3nonc3cc2c1

15
C7H6O2
H 1.710 0.550 1.122
H -1.113 -1.003 -1.682
H -2.463 1.375 1.624
C 1.465 -0.941 -1.152
O 1.278 -1.589 -2.151
C -0.347 1.047 1.503
H -0.127 1.620 2.392
H -2.968 0.064 -0.410
C 0.687 0.449 0.793
C -0.918 -0.427 -0.789
H 3.304 -1.199 -1.242
C -1.947 0.171 -0.076
C -1.661 0.909 1.069
C 0.399 -0.288 -0.355
O 2.700 -0.738 -0.647
SMILES: O=C(O)c1ccccc1 (benzoic acid)

38
C14H18BrNO3S
S -3.020 -0.966 1.742
H 1.722 -1.744 -1.607
O -0.973 3.394 -2.352
C 2.174 -1.625 -0.623
H 2.706 1.768 -0.778
H 1.742 -2.367 0.041
O -3.050 3.010 -1.596
C -2.252 0.884 -0.070
H -0.745 -4.136 3.099
C 0.074 -3.886 2.432
H 0.637 -1.399 2.283
H 2.365 -0.757 1.983
H -3.299 1.143 -0.081
N -0.037 -1.594 1.563
C 1.982 -0.189 -0.117
H -2.850 -2.204 1.254
C 2.732 0.724 -1.092
C 0.010 1.247 -0.808
H -4.552 4.182 -2.246
H 3.775 0.412 -1.124
C -1.736 2.756 -1.669
C 0.490 0.175 -0.058
H 3.241 -1.835 -0.709
H 0.671 1.834 -1.424
H -2.977 5.016 -2.126
Br 1.554 -3.329 3.559
C -0.454 -0.533 0.718
H 2.444 0.982 1.660
H 0.397 -4.773 1.899
O -1.168 -3.282 0.538
C -1.334 1.604 -0.818
H 2.332 0.655 -2.103
C 2.657 -0.006 1.252
H 3.737 -0.096 1.134
C -3.485 4.101 -2.415
C -0.422 -2.877 1.414
H -3.275 3.892 -3.461
C -1.814 -0.183 0.708
SMILES: COC(=O)c1cc(S)c(NC(=O)CBr)c(C(C)(C)C)c1

20
C7H10N2O
H -0.245 1.609 2.592
H 0.307 3.974 -0.600
H -1.939 0.178 0.425
H 0.288 -3.707 -1.490
C -0.758 -3.441 -1.570
C 0.363 1.655 1.690
N 1.312 -0.336 0.615
H 0.729 2.267 -0.856
O -0.103 2.785 0.978
C -1.257 -2.327 -1.025
N 0.842 -1.374 -0.097
H 1.412 1.779 1.976
H -1.394 -4.125 -2.110
C 0.718 3.085 -0.132
H 1.489 -2.058 -0.441
H 1.746 3.283 0.186
C -0.502 -1.333 -0.284
H -2.313 -2.113 -1.125
C -0.930 -0.190 0.362
C 0.235 0.388 0.906
SMILES: C=Cc1cc(COC)n[nH]1

18
C5H7F3N2S
N 1.750 -1.195 0.846
H -1.154 3.024 -0.621
C 1.309 -0.006 0.259
H -0.196 -1.018 -0.653
H -1.306 1.788 0.714
C -0.397 1.015 -1.131
S 2.199 1.370 0.433
H 0.213 1.408 -1.931
F 1.599 -3.080 2.007
H -2.287 1.400 -2.213
C 0.888 -2.191 1.328
H 2.567 -1.054 1.419
C -1.886 1.022 -1.287
F 0.257 -2.830 0.330
F -0.077 -1.734 2.136
N 0.170 -0.105 -0.445
C -1.216 1.985 -0.343
H -2.434 0.201 -0.849
SMILES: FC(F)(F)NC(=S)NC1CC1

18
C4H10N2OS
H 2.054 -0.617 -0.373
O -0.348 1.816 -0.127
H 2.007 0.934 -1.230
C -0.396 0.597 -0.160
N -0.921 -0.149 0.841
S 0.112 0.955 3.135
N -0.246 -1.587 -1.290
H 0.365 -2.150 -1.866
H 2.136 -0.577 -2.142
H 0.535 1.926 2.316
C -1.292 0.479 2.076
H -1.183 -1.697 -1.655
H -1.868 1.372 1.855
H -0.754 -1.142 0.788
H -1.896 -0.205 2.664
C 1.691 -0.106 -1.265
H -0.168 0.338 -2.231
C 0.173 -0.187 -1.335
SMILES: C[C@@H](N)C(=O)NCS